**Conformers, computed (gas phase, atoms numbered as in the SMILES, hydrogens last, machine-learned potential, ±0.004 eV)**

C=C[C@@]1([C@@H](Cc2ncsn2)B(O)O)CS[C@H](C)c2c[nH]nc21

conformer: shape | relative energy (eV)
- 1: C1-C2-C3-C4 -23°; C2-C3-C4-C5 -169°; C3-C4-C5-C6 -171°; C4-C5-C6-N7 69°; C3-C4-B11-O12 138°; hydrogen bond O13-H···N21 1.83 Å | 0.000
- 2: C1-C2-C3-C4 -102°; C2-C3-C4-C5 -55°; C3-C4-C5-C6 -84°; C4-C5-C6-N7 160°; C3-C4-B11-O12 113° | 0.200
- 3: C1-C2-C3-C4 126°; C2-C3-C4-C5 -69°; C3-C4-C5-C6 72°; C4-C5-C6-N7 42°; C3-C4-B11-O12 176° | 0.271
- 4: C1-C2-C3-C4 -112°; C2-C3-C4-C5 -63°; C3-C4-C5-C6 -166°; C4-C5-C6-N7 -31°; C3-C4-B11-O12 85° | 0.298
- 5: C1-C2-C3-C4 83°; C2-C3-C4-C5 66°; C3-C4-C5-C6 -172°; C4-C5-C6-N7 72°; C3-C4-B11-O12 144° | 0.300

C=C[C@@]1([C@H](Cc2ncsn2)B(O)O)CS[C@@H](C)c2c[nH]nc21

- 1: C1-C2-C3-C4 107°; C2-C3-C4-C5 48°; C3-C4-C5-C6 64°; C4-C5-C6-N7 59°; C3-C4-B11-O12 70° | 0.000
- 2: C1-C2-C3-C4 119°; C2-C3-C4-C5 39°; C3-C4-C5-C6 65°; C4-C5-C6-N7 62°; C3-C4-B11-O12 89° | 0.021
- 3: C1-C2-C3-C4 92°; C2-C3-C4-C5 -173°; C3-C4-C5-C6 -73°; C4-C5-C6-N7 -47°; C3-C4-B11-O12 6° | 0.041
- 4: C1-C2-C3-C4 92°; C2-C3-C4-C5 -176°; C3-C4-C5-C6 -78°; C4-C5-C6-N7 135°; C3-C4-B11-O12 8° | 0.066

N[C@@H](B(O)O)C(=O)NCF

- 1: H11-N1-C2-B3 14°; N1-C2-B3-O4 162°; C2-B3-O4-H14 -6°; C2-B3-O5-H15 -180°; N1-C2-C6-O7 178°; hydrogen bond N1-H···O5 2.28 Å; hydrogen bond O4-H···O7 1.94 Å; hydrogen bond N8-H···N1 2.13 Å | 0.000
- 2: H11-N1-C2-B3 -123°; N1-C2-B3-O4 1°; C2-B3-O4-H14 1°; C2-B3-O5-H15 -180°; N1-C2-C6-O7 3°; hydrogen bond N1-H···O7 2.11 Å; hydrogen bond O4-H···N1 2.07 Å; hydrogen bond N8-H···O5 2.15 Å | 0.133
- 3: H11-N1-C2-B3 -115°; N1-C2-B3-O4 -2°; C2-B3-O4-H14 1°; C2-B3-O5-H15 180°; N1-C2-C6-O7 2°; hydrogen bond N1-H···O7 2.15 Å; hydrogen bond O4-H···N1 2.07 Å; hydrogen bond N8-H···O5 2.15 Å | 0.134
- 4: H11-N1-C2-B3 -168°; N1-C2-B3-O4 41°; C2-B3-O4-H14 179°; C2-B3-O5-H15 -176°; N1-C2-C6-O7 162° | 0.582

COC(=O)n1nnc2c1C[C@@H](SC(F)(F)F)[C@@H](S)[C@@H](S(C)(=O)=O)C2

- 1: C1-O2-C3-O4 -1°; O2-C3-N5-N6 -9°; C10-C11-S12-C13 -93°; C11-S12-C13-F14 178°; C11-C17-S18-H32 -136° | 0.000
- 2: C1-O2-C3-O4 -2°; O2-C3-N5-N6 -13°; C10-C11-S12-C13 -139°; C11-S12-C13-F14 -177°; C11-C17-S18-H32 68° | 0.014
- 3: C1-O2-C3-O4 -2°; O2-C3-N5-N6 -14°; C10-C11-S12-C13 -136°; C11-S12-C13-F14 -57°; C11-C17-S18-H32 68° | 0.014
- 4: C1-O2-C3-O4 -1°; O2-C3-N5-N6 -5°; C10-C11-S12-C13 -166°; C11-S12-C13-F14 161°; C11-C17-S18-H32 -71° | 0.068
- 5: C1-O2-C3-O4 -1°; O2-C3-N5-N6 161°; C10-C11-S12-C13 -133°; C11-S12-C13-F14 -57°; C11-C17-S18-H32 -170° | 0.112

COC(=O)n1nnc2c1C[C@@H](SC(F)(F)F)[C@H](S)[C@H](S(C)(=O)=O)C2

- 1: C1-O2-C3-O4 1°; O2-C3-N5-N6 10°; C10-C11-S12-C13 -139°; C11-S12-C13-F14 -178°; C11-C17-S18-H32 165° | 0.000
- 2: C1-O2-C3-O4 2°; O2-C3-N5-N6 20°; C10-C11-S12-C13 -65°; C11-S12-C13-F14 -164°; C11-C17-S18-H32 173° | 0.030
- 3: C1-O2-C3-O4 1°; O2-C3-N5-N6 10°; C10-C11-S12-C13 -141°; C11-S12-C13-F14 61°; C11-C17-S18-H32 -72° | 0.077
- 4: C1-O2-C3-O4 1°; O2-C3-N5-N6 20°; C10-C11-S12-C13 -64°; C11-S12-C13-F14 78°; C11-C17-S18-H32 -71° | 0.106
- 5: C1-O2-C3-O4 2°; O2-C3-N5-N6 -165°; C10-C11-S12-C13 -139°; C11-S12-C13-F14 61°; C11-C17-S18-H32 160° | 0.107

C=C[C@@H]1C[C@@]1(C(N)=O)N(C#Cc1scnc1C)C(=O)C/C=N/O

- 1: C1-C2-C3-C4 -151°; C4-C5-C6-N7 159°; C5-C6-N7-H30 -172°; C4-C5-N9-C10 115°; C5-N9-C18-O19 3°; hydrogen bond N7-H···N22 2.18 Å | 0.000
- 2: C1-C2-C3-C4 -151°; C4-C5-C6-N7 -175°; C5-C6-N7-H30 23°; C4-C5-N9-C10 -51°; C5-N9-C18-O19 4°; hydrogen bond N7-H···O19 2.06 Å | 0.073
- 3: C1-C2-C3-C4 -152°; C4-C5-C6-N7 -173°; C5-C6-N7-H30 23°; C4-C5-N9-C10 -50°; C5-N9-C18-O19 5°; hydrogen bond N7-H···O19 2.04 Å | 0.076
- 4: C1-C2-C3-C4 -152°; C4-C5-C6-N7 -174°; C5-C6-N7-H30 23°; C4-C5-N9-C10 -53°; C5-N9-C18-O19 6°; hydrogen bond N7-H···O19 2.04 Å | 0.091
- 5: C1-C2-C3-C4 -7°; C4-C5-C6-N7 -167°; C5-C6-N7-H30 20°; C4-C5-N9-C10 -48°; C5-N9-C18-O19 10°; hydrogen bond N7-H···O19 2.04 Å | 0.095